Calculated bonds broken and formed (gas phase, 298.15 K, bond dissociation enthalpies in kcal/mol, ±0.6 kcal/mol)

COC(=O)C1CN(F)CCO1 + ammonia, N → methylamine, CN + O=C(O)C1CN(F)CCO1; broken C-O in COC(=O)C1CN(F)CCO1 88.6, N-H in ammonia, N 107.2; formed C-N in methylamine, CN 84.2, O-H in O=C(O)C1CN(F)CCO1 111.6; ΔH 195.8 - 195.8 = 0.0 kcal/mol

COC(=O)C1CN([N+](=O)[O-])CCO1 + hydrogen peroxide, OO → methyl hydroperoxide, COO + O=C(O)C1CN([N+](=O)[O-])CCO1; broken O-C in COC(=O)C1CN([N+](=O)[O-])CCO1 100.3, O-O in hydrogen peroxide, OO 50.1; formed O-O in methyl hydroperoxide, COO 44.1, C-O in O=C(O)C1CN([N+](=O)[O-])CCO1 109.2; ΔH 150.4 - 153.3 = -2.9 kcal/mol

COC(=O)C1CNCCO1 + hydrogen peroxide, OO → COC(=O)C1CN(O)CCO1 + water, O; broken N-H in COC(=O)C1CNCCO1 94.7, O-O in hydrogen peroxide, OO 50.1; formed N-O in COC(=O)C1CN(O)CCO1 62.4, H-O in water, O 118.6; ΔH 144.8 - 181.0 = -36.2 kcal/mol

COC(=O)N1CCOC(Br)C1 + water, O → methanol, CO + O=C(O)N1CCOC(Br)C1; broken C-O in COC(=O)N1CCOC(Br)C1 86.9, O-H in water, O 118.6; formed C-O in methanol, CO 91.8, O-H in O=C(O)N1CCOC(Br)C1 109.3; ΔH 205.5 - 201.1 = 4.4 kcal/mol

COC(=O)N1CCOC(C(=O)O)C1 + chlorine, ClCl → hydrogen chloride, Cl + O=C(O)C1CN(C(=O)OCCl)CCO1; broken H-C in COC(=O)N1CCOC(C(=O)O)C1 99.6, Cl-Cl in chlorine, ClCl 57.8; formed H-Cl in hydrogen chloride, Cl 103.0, C-Cl in O=C(O)C1CN(C(=O)OCCl)CCO1 81.3; ΔH 157.4 - 184.3 = -26.9 kcal/mol

COC(=O)N1CCOC(C(C)C)C1 + water, O → COC(=O)O + CC(C)C1CNCCO1; broken C-N in COC(=O)N1CCOC(C(C)C)C1 97.0, O-H in water, O 118.6; formed C-O in COC(=O)O 111.9, N-H in CC(C)C1CNCCO1 94.6; ΔH 215.6 - 206.5 = 9.1 kcal/mol